**Enthalpies of isomers of C8H13ClO2 (computed, gas phase, 298.15 K, from a machine-learned potential, ±0.9 kJ/mol)**

{"isomer": "COC[C@@H]1CC[C@H](CCl)C1=O", "relative_enthalpy_kj_per_mol": 1}
{"isomer": "COC[C@@H]1CC[C@@H](CCl)C1=O", "relative_enthalpy_kj_per_mol": 0}